## Geometry, computed (gas phase, Å, at the energy minimum)

24
C9H13OP
C -0.7541 0.3259 -1.6367
C 0.7831 0.7079 0.1613
C -2.8870 -1.2238 -0.1276
P -1.6052 -0.4858 0.9599
H -1.6970 -0.0477 -2.0091
C 1.6748 1.3077 -0.7204
C 1.3392 1.4183 -2.0690
H -2.4719 -1.8706 -0.9018
C 0.1280 0.9323 -2.5301
H 0.1608 -1.7805 2.0080
H -0.4127 -2.5981 0.5380
H 2.0340 1.8894 -2.7500
H -3.5479 -1.8152 0.5059
C -0.7171 -2.0311 1.4181
H 3.0955 0.6396 1.5604
H 2.2047 0.9296 3.0707
H -3.4872 -0.4424 -0.5910
C -0.4504 0.1973 -0.2841
H 2.6217 1.6923 -0.3746
H -0.1369 1.0198 -3.5740
C 2.2204 1.1188 2.0026
H -1.3822 -2.6438 2.0266
O 1.0228 0.5660 1.4938
H 2.2647 2.1941 1.8233
SMILES: COc1ccccc1P(C)C

45
C18H21N3O2S
H -2.6817 -4.0271 0.6775
C -3.0835 -0.8520 -1.4700
C 1.6455 -1.2145 1.3756
C 1.6759 1.0521 0.2840
H -1.5139 -0.7936 3.9261
H -0.0224 1.6144 2.1550
H -3.2084 2.4194 0.5492
C -1.7891 -0.5703 2.8925
H 1.3293 2.2103 -2.2511
H -3.9705 1.6945 -0.8794
H 0.5796 -1.9731 3.1131
C -2.8130 -3.1449 0.0659
H 1.5911 -1.4229 0.3060
H 0.5919 0.5999 3.4718
O -3.2435 0.4140 0.5895
H -3.1771 0.0338 -2.0785
H -0.0464 -2.5977 1.5864
C -2.8353 -3.2466 -1.3214
H -2.3143 0.3815 2.8695
C -3.1469 1.6087 -0.1694
C -2.9436 -1.9134 0.7032
N 2.8212 2.7082 -3.5997
C 0.3849 0.6351 2.3993
H -2.7345 -4.2125 -1.7944
H 6.0879 2.1705 -3.0626
H 4.4903 3.1030 -4.7544
C 3.2927 1.6929 -1.5044
C 1.6676 0.3312 1.6172
N 2.9266 1.1514 -0.2734
C 5.0217 2.1814 -2.8816
S -2.9586 -1.8973 2.4662
H 2.5578 0.6232 2.1760
O 0.6711 1.4665 -0.2627
H 3.7114 0.8085 0.2568
C -3.0993 -0.7562 -0.0808
C -2.9598 -2.0956 -2.0844
H -2.1914 1.6565 -0.6941
H 2.5478 -1.6928 1.7520
N 4.6048 1.6772 -1.7207
H -0.8545 -0.3496 0.9847
C -0.5542 -0.5090 2.0220
C 0.3729 -1.7174 2.0700
H -2.9570 -2.1526 -3.1636
C 4.1385 2.6959 -3.8170
C 2.3884 2.2088 -2.4463
SMILES: COc1ccccc1SC[C@@H]1CC[C@@H](C(=O)Nc2cnccn2)C1

45
C18H21N3O2S
H -0.5223 0.6753 -2.7927
H -0.8176 -3.2095 -2.5239
C 1.6740 -0.8203 1.3385
H 1.4865 -2.6828 -2.2878
H 1.9109 -0.9928 3.4691
H -3.2636 -0.5645 -2.4616
S 1.4273 -0.4626 -1.3896
H -3.3936 2.9534 0.5091
C -1.3718 2.1889 0.6259
C -1.7056 -1.6012 -1.3592
C 3.7956 -0.7499 2.4800
O -3.6412 1.3453 -0.9754
H -0.5847 0.6832 -0.4682
C -2.5522 0.8109 -1.0729
C -0.3830 -0.8606 2.5122
C -1.0707 4.0619 2.4986
N -2.2734 3.9698 1.9236
C 3.7229 -0.5424 0.0928
H -2.4955 -2.3325 -1.1964
C -0.6148 -2.1605 -2.3000
H 4.2169 -0.4097 -0.8595
H -1.8129 0.5409 -3.9767
C -1.3106 0.0211 -3.1625
H -1.2727 -1.3746 -0.3861
H -1.4358 -0.8485 2.2459
C 4.4586 -0.5856 1.2734
H 5.5342 -0.4923 1.2458
C -0.7327 -1.3290 -3.5912
C -2.4323 3.0411 0.9869
C -0.0309 3.2230 2.1345
H 4.3528 -0.7879 3.4053
C -2.2910 -0.3353 -2.0297
O 0.3246 -0.9342 1.2857
H 0.2185 -1.2332 -4.1160
H 0.7338 -2.6317 -0.6857
C 2.3370 -0.6567 0.1089
H -0.1317 0.0564 3.0455
C 2.4082 -0.8688 2.5196
H 0.9434 3.3024 2.5989
H -0.1760 -1.7281 3.1403
H -0.9411 4.8187 3.2596
C 0.7731 -2.1487 -1.6609
N -0.1732 2.2814 1.2012
H -1.4319 -1.8202 -4.2699
N -1.4555 1.1906 -0.3359
SMILES: COc1ccccc1SC[C@@H]1CC[C@H](C(=O)Nc2cnccn2)C1

24
C8H9N5O2
H -0.9214 -0.6760 -2.8991
H -2.1561 -3.1813 1.9077
O 1.6833 0.0092 2.4946
H -1.4306 3.5850 -1.0184
H 0.5580 -1.6429 -3.0906
C -0.5663 1.6506 -1.3899
H 0.6019 0.1083 -3.3982
O 0.5296 -0.5270 -1.4240
N 0.8433 -2.7740 1.0283
N -0.8586 -1.5237 1.7109
N 0.4036 -1.5639 1.3156
H -0.8743 1.6128 -2.4233
C -0.4743 2.7863 0.7211
C 1.2691 -0.3800 1.2396
N -0.1632 -3.5869 1.2368
H -0.6982 3.6289 1.3588
C -1.1826 -2.8066 1.6522
H 2.1179 -0.7197 0.6488
H 1.1672 0.8038 2.7072
C -0.8788 2.7558 -0.6010
C 0.1453 0.6113 -0.8088
N 0.2122 1.7819 1.2791
C 0.5095 0.7289 0.5390
C 0.1634 -0.6807 -2.7862
SMILES: COc1cccnc1[C@@H](O)n1ncnn1

33
C10H15N3O4S
N -1.7938 1.0287 -0.2573
C -0.9159 0.2892 -1.1013
C 1.4699 -0.0566 1.5922
C 0.1871 -0.6064 1.4221
S -0.3655 -1.2519 -0.1651
C 0.8374 0.3581 3.8659
H 3.9642 0.7016 -0.3054
H 1.0597 0.7319 4.8548
C 0.3177 1.1421 -1.3933
N -0.7238 -0.6626 2.3834
O 0.7497 -1.8800 -0.8150
H 3.2429 1.7765 0.9137
H -1.0198 -2.0680 -2.8644
C -0.8332 -1.0400 -3.1909
H 4.1535 0.3208 1.4174
H -3.3053 -0.3512 -3.3647
H -1.2552 1.6659 0.3154
H -3.1883 -1.3010 -1.8707
C -2.9581 -0.3364 -2.3328
H -1.1940 -0.9271 -4.2119
H 0.8796 0.8789 -2.2973
H 0.2412 -0.8835 -3.1799
N -1.5262 -0.0583 -2.3612
C 1.7854 0.4396 2.8572
C -0.4039 -0.1986 3.5907
H -1.1694 -0.2682 4.3507
O 0.6342 2.0717 -0.6935
C 3.4854 0.7427 0.6661
H 2.7507 0.8797 3.0525
H -2.3549 0.4244 0.3292
O -1.5768 -1.9866 0.0602
O 2.3027 -0.0325 0.5402
H -3.4771 0.4570 -1.8073
SMILES: COc1cccnc1S(=O)(=O)[C@@](N)(C=O)N(C)C

27
C9H15NOSi
H -3.2956 -1.3261 0.8387
H -2.3362 -2.8219 0.8337
H 3.0481 1.3723 -0.8466
H 3.8043 0.7982 0.6474
H -3.0629 2.3306 -2.0281
C 2.8770 1.1733 0.2108
C -0.0486 0.6778 -0.3530
H 2.1167 -1.4983 -1.4837
H 1.1001 -2.3757 -0.3368
H -0.8248 3.4037 -1.9815
O -1.3013 -1.1945 0.2813
H 0.4117 -1.1045 2.4001
H 2.8132 -2.1204 0.0128
H 2.1107 -0.7472 2.7326
C -2.2302 1.8378 -1.5471
C 1.2041 -0.3711 2.2553
C 1.9223 -1.6658 -0.4235
C -2.5304 -1.8938 0.3069
N 0.0848 1.8767 -0.9414
H -3.3623 0.1100 -0.9541
C -1.2901 0.0141 -0.3435
C -0.9831 2.4371 -1.5220
H -2.8792 -2.1150 -0.7033
C -2.3978 0.5943 -0.9449
H 2.6305 2.1226 0.6854
Si 1.5044 -0.0618 0.4380
H 0.9144 0.5478 2.7666
SMILES: COc1cccnc1[Si](C)(C)C